Tautomers (calculated, gas phase, 298.15 K, machine-learned potential, ±0.018 eV):

tautomer A: tautomer B; ΔH (A to B) (eV); ΔG (A to B) (eV); B at equilibrium (%)
COCOC(=O)C(O)O: COCOC(O)=C(O)O; 1.132; 1.163; <1
COCOC(=O)C(O)O: COCOC(O)C(=O)O; -0.056; -0.049; 87
COCOC(=O)C(O)S: COCOC(O)C(=O)S; 0.245; 0.257; <1
COCOC(=O)C(O)S: COCOC(O)C(O)=S; 0.535; 0.553; <1
COCOC(=O)C(O)S: COCOC(O)=C(O)S; 1.106; 1.118; <1
CSC(O)C(=O)OCS: CSC(O)=C(O)OCS; 1.038; 1.014; <1
CSC(O)C(=O)OCS: CSC(=O)C(O)OCS; 0.233; 0.221; <1
CSCOC(=O)C(C)O: CSCOC(O)=C(C)O; 1.085; 1.079; <1
CSCOC(=O)C(C)O: CSCOC(O)C(C)=O; 0.477; 0.462; <1
CSCOC(=O)C(C)O: C=C(O)C(O)OCSC; 1.111; 1.107; <1
CSCOC(=O)C(O)O: CSCOC(O)C(=O)O; -0.101; -0.090; 97
CSCOC(=O)C(O)O: CSCOC(O)=C(O)O; 1.135; 1.137; <1
N#CC(O)C(=O)OCF: N#CC(O)=C(O)OCF; 0.770; 0.774; <1
N#CC(O)C(=O)OCF: N#CC(=O)C(O)OCF; 0.628; 0.623; <1
N#CC(O)C(=O)OCN: N#CC(O)=C(O)OCN; 0.881; 0.907; <1
N#CC(O)C(=O)OCN: N#CC(=O)C(O)OCN; 0.788; 0.785; <1
N#CC(O)C(=O)OCO: N#CC(=O)C(O)OCO; 0.738; 0.715; <1
N#CC(O)C(=O)OCO: N#CC(O)=C(O)OCO; 0.897; 0.904; <1